Molecules relaxed and distorted, computed positions (bohr). Atoms in the order of the SMILES, hydrogens last

C=C(/C=C\OC(F)(F)F)c1ccccc1

0.4297 hartree higher:
C1: at (-2.877, 0.242, 1.404)
C2: at (-1.045, 0.300, 0.313)
C3: at (0.356, 2.115, -0.978)
C4: at (0.447, 4.605, 0.482)
O5: at (-0.584, 4.994, 2.676)
C6: at (0.302, 7.148, 3.417)
F7: at (-0.109, 9.224, 2.240)
F8: at (2.909, 7.642, 3.953)
F9: at (-0.653, 7.397, 5.736)
C10: at (-0.468, -2.116, -1.069)
C11: at (2.593, -2.655, -1.381)
C12: at (3.294, -4.985, -2.059)
C13: at (1.586, -7.020, -2.874)
C14: at (-1.021, -6.215, -2.012)
C15: at (-2.137, -4.258, -1.428)
H16: at (-3.686, -1.521, 2.227)
H17: at (-3.868, 2.225, 2.579)
H18: at (0.811, 2.195, -2.853)
H19: at (1.733, 6.253, -0.650)
H20: at (3.515, -1.395, -0.964)
H21: at (5.149, -5.705, -2.432)
H22: at (1.894, -8.634, -3.394)
H23: at (-2.537, -7.581, -2.840)
H24: at (-4.167, -3.772, -1.127)

Relaxed:
C1: at (-3.103, 0.442, 1.744)
C2: at (-1.183, 0.269, 0.095)
C3: at (0.189, 2.478, -0.877)
C4: at (0.538, 4.720, 0.215)
O5: at (-0.456, 5.272, 2.570)
C6: at (0.392, 7.429, 3.632)
F7: at (-0.164, 9.456, 2.241)
F8: at (2.891, 7.416, 3.948)
F9: at (-0.697, 7.666, 5.857)
C10: at (-0.336, -2.220, -0.875)
C11: at (2.230, -2.698, -1.278)
C12: at (3.040, -5.046, -2.133)
C13: at (1.295, -6.950, -2.616)
C14: at (-1.266, -6.487, -2.245)
C15: at (-2.074, -4.140, -1.388)
H16: at (-4.017, -1.246, 2.443)
H17: at (-3.778, 2.239, 2.428)
H18: at (1.071, 2.284, -2.712)
H19: at (1.582, 6.230, -0.671)
H20: at (3.601, -1.234, -0.883)
H21: at (5.034, -5.390, -2.413)
H22: at (1.923, -8.771, -3.288)
H23: at (-2.640, -7.946, -2.646)
H24: at (-4.070, -3.774, -1.147)

NCCc1cccc([N+](=O)[O-])c1

Relaxed:
N1: at (-1.381, 4.219, 3.151)
C2: at (-2.102, 1.700, 4.015)
C3: at (0.099, -0.134, 3.676)
C4: at (0.817, -0.427, 0.943)
C5: at (2.825, 0.932, -0.093)
C6: at (3.437, 0.725, -2.643)
C7: at (2.047, -0.846, -4.217)
C8: at (0.054, -2.181, -3.166)
N9: at (-1.444, -3.853, -4.803)
O10: at (-3.222, -4.975, -3.848)
O11: at (-0.822, -4.014, -7.021)
C12: at (-0.584, -2.005, -0.634)
H13: at (-1.154, 4.222, 1.251)
H14: at (-2.767, 5.473, 3.538)
H15: at (-2.557, 1.822, 6.020)
H16: at (-3.768, 0.935, 3.048)
H17: at (1.711, 0.571, 4.745)
H18: at (-0.431, -1.969, 4.452)
H19: at (3.913, 2.168, 1.117)
H20: at (5.002, 1.791, -3.407)
H21: at (2.475, -1.053, -6.200)
H22: at (-2.155, -3.096, 0.080)

0.3531 hartree higher:
N1: at (-1.468, 4.391, 3.053)
C2: at (-2.076, 1.620, 4.100)
C3: at (-0.322, -0.208, 3.501)
C4: at (0.643, -0.594, 1.186)
C5: at (3.004, 1.165, -0.192)
C6: at (3.543, 0.888, -2.813)
C7: at (2.369, -1.001, -4.147)
C8: at (0.178, -2.302, -3.066)
N9: at (-1.068, -3.877, -4.630)
O10: at (-3.427, -5.280, -3.584)
O11: at (-0.837, -3.880, -7.149)
C12: at (-0.706, -2.286, -0.785)
H13: at (-1.088, 4.286, 1.144)
H14: at (-2.727, 5.423, 3.554)
H15: at (-2.495, 2.046, 6.180)
H16: at (-3.799, 0.954, 3.167)
H17: at (1.521, 0.525, 4.566)
H18: at (-0.482, -2.277, 4.707)
H19: at (4.308, 2.185, 1.027)
H20: at (4.744, 1.889, -3.306)
H21: at (2.168, -0.719, -5.940)
H22: at (-2.226, -2.728, 0.094)